Computed reaction enthalpies from bond strengths (isolated molecules, 298.15 K, bond dissociation enthalpies in kJ/mol, from a machine-learned potential, ±2 kJ/mol)

CCN(C)C(=O)CN + N -> CN + CN(C)C(=O)CN; broken C-C in CCN(C)C(=O)CN 341.8, N-H in N 448.6; formed C-N in CN 352.4, C-H in CN(C)C(=O)CN 384.8; ΔH 790.4 - 737.2 = 53.2 kJ/mol